## Car cut from cubic boron nitride, B13H42N13, heated, 1.5 ps at each temperature, calculated

temperature (K)  bonds left from before heating  pieces  outcome
300              100%                            1       bends but holds
700              100%                            1       bends but holds
1100             97%                             2       loses a piece
1600             94%                             3       loses a piece
2200             84%                             6       breaks up

Pieces at the end of 1100 K: B8H29N9 and B5H13N4